Vibrations, computed (gas phase, harmonic)

CS(=O)(=O)[C@H](O)/C=C\C(=O)[C@@H]1CO1, C7H10O5S

Vibrational wavenumbers, cm⁻¹: 46, 58, 62, 108, 134, 172, 195, 204, 230, 245, 280, 320, 324, 363, 414, 473, 509, 513, 586, 640, 694, 728, 758, 778, 807, 870, 892, 917, 941, 971, 980, 984, 1014, 1090, 1147, 1158, 1167, 1179, 1228, 1254, 1263, 1271, 1345, 1356, 1363, 1396, 1439, 1455, 1464, 1513, 1530, 1674, 1732, 3067, 3086, 3126, 3171, 3177, 3180, 3191, 3198, 3231, 3495
Zero-point energy: 108.9 kcal/mol
Entropy at 298.15 K (vibrations below 60 cm^-1 counted as 60): 480.6 J/(mol K)
Rotational constants (GHz): 1.263, 0.511, 0.460

CSCC(=O)[C@H](O)OC(C)=O, C6H10O4S

Vibrational wavenumbers, cm⁻¹: 38, 46, 68, 74, 91, 109, 147, 173, 217, 225, 295, 319, 357, 429, 503, 529, 594, 610, 648, 694, 733, 772, 867, 906, 945, 971, 986, 1015, 1037, 1074, 1120, 1182, 1228, 1253, 1280, 1352, 1365, 1370, 1413, 1457, 1474, 1480, 1484, 1488, 1490, 1764, 1793, 3049, 3068, 3079, 3142, 3142, 3144, 3151, 3154, 3183, 3708
Zero-point energy: 101.9 kcal/mol
Entropy at 298.15 K (vibrations below 60 cm^-1 counted as 60): 480.3 J/(mol K)
Rotational constants (GHz): 1.571, 0.587, 0.490

COC(=O)c1ccccc1[C@H](CCC1CC1)C(=O)n1ncnn1, C16H18N4O3

Vibrational wavenumbers, cm⁻¹: 6, 28, 35, 42, 52, 59, 69, 97, 111, 122, 137, 156, 164, 170, 188, 201, 226, 233, 285, 324, 348, 369, 381, 402, 422, 464, 509, 536, 550, 594, 658, 686, 708, 717, 723, 748, 773, 782, 802, 816, 834, 842, 847, 881, 903, 904, 925, 967, 976, 982, 1006, 1010, 1015, 1038, 1043, 1055, 1069, 1074, 1090, 1102, 1108, 1135, 1139, 1162, 1173, 1182, 1186, 1200, 1203, 1215, 1226, 1228, 1252, 1254, 1275, 1303, 1312, 1315, 1324, 1336, 1345, 1355, 1387, 1396, 1432, 1473, 1478, 1480, 1483, 1496, 1497, 1500, 1508, 1520, 1531, 1627, 1648, 1769, 1834, 3019, 3047, 3066, 3066, 3098, 3139, 3141, 3145, 3150, 3154, 3175, 3182, 3193, 3206, 3220, 3226, 3239, 3296
Zero-point energy: 206.3 kcal/mol
Entropy at 298.15 K (vibrations below 60 cm^-1 counted as 60): 644.1 J/(mol K)
Rotational constants (GHz): 0.274, 0.204, 0.169

C#C[C@H](NC(C)=O)c1ccccc1, C11H11NO

Vibrational wavenumbers, cm⁻¹: 18, 32, 60, 66, 112, 125, 191, 236, 299, 316, 400, 410, 415, 424, 513, 562, 613, 626, 632, 648, 657, 669, 713, 770, 839, 868, 940, 969, 994, 998, 1011, 1018, 1034, 1053, 1060, 1103, 1121, 1174, 1204, 1219, 1263, 1297, 1340, 1346, 1374, 1407, 1480, 1488, 1494, 1531, 1541, 1634, 1653, 1740, 2178, 3060, 3074, 3148, 3149, 3179, 3185, 3192, 3200, 3208, 3461, 3653
Zero-point energy: 120.6 kcal/mol
Entropy at 298.15 K (vibrations below 60 cm^-1 counted as 60): 471.7 J/(mol K)
Rotational constants (GHz): 1.108, 0.596, 0.432

C[S@](=O)[C@H](O)[C@H](O)CC=O, C5H10O4S

Vibrational wavenumbers, cm⁻¹: 65, 83, 102, 105, 165, 229, 231, 255, 255, 304, 332, 398, 428, 471, 554, 564, 639, 661, 696, 748, 797, 902, 952, 964, 974, 1052, 1069, 1096, 1137, 1164, 1215, 1249, 1296, 1324, 1333, 1347, 1402, 1414, 1421, 1442, 1468, 1471, 1491, 1765, 2961, 3005, 3028, 3039, 3050, 3086, 3160, 3162, 3527, 3779
Zero-point energy: 98.4 kcal/mol
Entropy at 298.15 K (vibrations below 60 cm^-1 counted as 60): 438.9 J/(mol K)
Rotational constants (GHz): 2.504, 0.630, 0.566

C[S@](=O)[C@H](O)[C@@H](O)CC=O, C5H10O4S

Vibrational wavenumbers, cm⁻¹: 52, 86, 96, 147, 172, 201, 215, 234, 286, 298, 320, 372, 403, 484, 547, 637, 689, 706, 730, 770, 792, 876, 929, 950, 973, 1037, 1059, 1081, 1106, 1144, 1214, 1254, 1273, 1288, 1340, 1377, 1390, 1416, 1430, 1451, 1453, 1471, 1473, 1771, 2951, 3040, 3051, 3068, 3084, 3107, 3155, 3166, 3623, 3717
Zero-point energy: 98.6 kcal/mol
Entropy at 298.15 K (vibrations below 60 cm^-1 counted as 60): 437.6 J/(mol K)
Rotational constants (GHz): 1.600, 0.882, 0.723